## Electron affinities of radicals (calculated, gas phase, 298.15 K, machine-learned potential, ±0.02 eV)

{"radical": "C#Cc1cccc(C[CH]C#N)c1", "anion": "C#Cc1cccc(C[CH-]C#N)c1", "electron_affinity_ev": 1.725}
{"radical": "[C]#Cc1cccc(CCC#N)c1", "anion": "[C-]#Cc1cccc(CCC#N)c1", "electron_affinity_ev": 3.426}